Bond dissociation enthalpies, calculated (isolated molecules, 298.15 K, from a machine-learned potential, ±0.019 eV)

**O=C=NC[N+](=O)[O-]**

bond	radicals formed	bond dissociation enthalpy (eV)
C-N	[N]=C=O + [CH2][N+](=O)[O-]	3.894
C-H	O=C=N[CH][N+](=O)[O-] + hydrogen atom ([H])	3.793
C-N	[CH2]N=C=O + O=[N+][O-]	2.303

**O=C=NC[SiH3]**

bond	radicals formed	bond dissociation enthalpy (eV)
Si-H	O=C=NC[SiH2] + hydrogen atom ([H])	4.033
C-H	O=C=N[CH][SiH3] + hydrogen atom ([H])	3.884
C-N	[N]=C=O + [CH2][SiH3]	3.695
C-Si	[CH2]N=C=O + [SiH3]	3.311

**O=C=NCc1ccco1**

bond	radicals formed	bond dissociation enthalpy (eV)
C-H	O=C=NCc1cc[c]o1 + hydrogen atom ([H])	5.214
C-H	O=C=NCc1[c]cco1 + hydrogen atom ([H])	5.214
C-H	O=C=NCc1c[c]co1 + hydrogen atom ([H])	5.211
C-C	[CH2]N=C=O + [c]1ccco1	4.534
C-H	O=C=N[CH]c1ccco1 + hydrogen atom ([H])	3.505
C-N	[N]=C=O + [CH2]c1ccco1	3.244

**C#CCCN=C=S**

bond	radicals formed	bond dissociation enthalpy (eV)
C-H	[C]#CCCN=C=S + hydrogen atom ([H])	5.800
C-C	[C]#C + [CH2]CN=C=S	5.445
C-H	C#C[CH]CN=C=S + hydrogen atom ([H])	3.939
C-H	C#CC[CH]N=C=S + hydrogen atom ([H])	3.923
C-N	C#CC[CH2] + [N]=C=S	3.227
C-C	C#C[CH2] + [CH2]N=C=S	3.004